Bond strengths of ClCN1C=CCC1 (calculated, isolated molecules, 298.15 K, from a machine-learned potential, ±1.8 kJ/mol)

bond,radicals formed,bond dissociation enthalpy (kJ/mol)
C-N,[CH2]Cl + C1=C[N]CC1,287
C-Cl,[Cl] (chlorine atom) + [CH2]N1C=CCC1,333
C-H,ClCN1C=C[CH]C1 + [H] (hydrogen atom),343
C-H,ClCN1[CH]CC=C1 + [H] (hydrogen atom),384
C-H,Cl[CH]N1C=CCC1 + [H] (hydrogen atom),398
C-H,ClCN1[C]=CCC1 + [H] (hydrogen atom),489
C-H,ClCN1C=[C]CC1 + [H] (hydrogen atom),491